Bonds broken and formed (calculated, gas phase, 298.15 K, bond dissociation enthalpies in kcal/mol, ±0.5 kcal/mol)

CS(=O)(=O)c1ncccc1Br + methane (C) -> bromomethane (CBr) + 2-methylsulfonylpyridine (CS(=O)(=O)c1ccccn1): ΔH -1.5 kcal/mol
  broken: Br-C in CS(=O)(=O)c1ncccc1Br 79.9, C-H in methane (C) 104.7
  formed: Br-C in bromomethane (CBr) 70.2, C-H in 2-methylsulfonylpyridine (CS(=O)(=O)c1ccccn1) 115.9

CSc1cccnc1C=O + chlorine (ClCl) -> hydrogen chloride (Cl) + CSc1ccc(Cl)nc1C=O: ΔH -30.1 kcal/mol
  broken: H-C in CSc1cccnc1C=O 108.0, Cl-Cl in chlorine (ClCl) 57.8
  formed: H-Cl in hydrogen chloride (Cl) 103.0, C-Cl in CSc1ccc(Cl)nc1C=O 92.9

CSc1cccnc1CO + chlorine (ClCl) -> hydrogen chloride (Cl) + CSc1c(Cl)ccnc1CO: ΔH -28.5 kcal/mol
  broken: H-C in CSc1cccnc1CO 110.4, Cl-Cl in chlorine (ClCl) 57.8
  formed: H-Cl in hydrogen chloride (Cl) 103.0, C-Cl in CSc1c(Cl)ccnc1CO 93.7

CSc1cccnc1Cc1ccccc1 + water (O) -> Oc1cccnc1Cc1ccccc1 + methanethiol (CS): ΔH 6.9 kcal/mol
  broken: C-S in CSc1cccnc1Cc1ccccc1 87.1, O-H in water (O) 118.6
  formed: C-O in Oc1cccnc1Cc1ccccc1 112.7, S-H in methanethiol (CS) 86.1

CSc1cccnc1F + hydrogen chloride (Cl) -> CSc1ccc(Cl)nc1F + hydrogen ([H][H]): ΔH 14.6 kcal/mol
  broken: C-H in CSc1cccnc1F 109.2, Cl-H in hydrogen chloride (Cl) 103.0
  formed: C-Cl in CSc1ccc(Cl)nc1F 93.5, H-H in hydrogen ([H][H]) 104.1